## Conformers, computed (isolated molecules, atoms numbered as in the SMILES, hydrogens last, ±0.1 kcal/mol)

### C=C[C@@H]1CO[C@@H]2CO[C@](O[C@@H]3CCCO3)(C(=O)O)S[C@H]12

conformer: shape | ΔE (kcal/mol)
1: C1-C2-C3-C4 -121°; O8-C9-O10-C11 -178°; C9-O10-C11-C12 -180°; O8-C9-C16-O17 -119°; C9-C16-O18-H37 -178°; O5 on C6 axial; O10 on C9 axial; C16 on C9 equatorial; C3 on C20 equatorial | 0.00
2: C1-C2-C3-C4 -121°; O8-C9-O10-C11 -55°; C9-O10-C11-C12 -134°; O8-C9-C16-O17 128°; C9-C16-O18-H37 -180°; O5 on C6 axial; O10 on C9 axial; C16 on C9 equatorial; C3 on C20 equatorial | 1.32
3: C1-C2-C3-C4 -121°; O8-C9-O10-C11 -39°; C9-O10-C11-C12 -148°; O8-C9-C16-O17 104°; C9-C16-O18-H37 179° | 1.33
4: C1-C2-C3-C4 -5°; O8-C9-O10-C11 -55°; C9-O10-C11-C12 -134°; O8-C9-C16-O17 126°; C9-C16-O18-H37 -179°; O5 on C6 axial; O10 on C9 axial; C16 on C9 equatorial; C3 on C20 equatorial | 2.08
5: C1-C2-C3-C4 -129°; O8-C9-O10-C11 -42°; C9-O10-C11-C12 -148°; O8-C9-C16-O17 108°; C9-C16-O18-H37 179° | 2.16

### C=C[C@@H]1CO[C@@H]2CO[C@](O[C@H]3CCCO3)(C(=O)O)S[C@H]12

1: C1-C2-C3-C4 -120°; O8-C9-O10-C11 -54°; C9-O10-C11-C12 -171°; O8-C9-C16-O17 178°; C9-C16-O18-H37 4°; O5 on C6 axial; O10 on C9 axial; C16 on C9 equatorial; C3 on C20 equatorial; hydrogen bond O18-H···O8 1.90 Å | 0.00
2: C1-C2-C3-C4 -4°; O8-C9-O10-C11 -51°; C9-O10-C11-C12 -173°; O8-C9-C16-O17 178°; C9-C16-O18-H37 7°; hydrogen bond O18-H···O8 1.91 Å | 2.46
3: C1-C2-C3-C4 -6°; O8-C9-O10-C11 -56°; C9-O10-C11-C12 173°; O8-C9-C16-O17 -6°; C9-C16-O18-H37 178° | 2.68
4: C1-C2-C3-C4 -122°; O8-C9-O10-C11 -46°; C9-O10-C11-C12 -171°; O8-C9-C16-O17 -23°; C9-C16-O18-H37 -10°; hydrogen bond O18-H···O10 2.15 Å | 3.07
5: C1-C2-C3-C4 9°; O8-C9-O10-C11 -23°; C9-O10-C11-C12 175°; O8-C9-C16-O17 -113°; C9-C16-O18-H37 6°; hydrogen bond O18-H···O15 1.69 Å | 3.71

### C=C[C@@H]1CO[C@@H]2SCC[C@H]2C[C@](/C(N)=N/O)([C@@H](O)[C@H]2CNOC2)C1

1: C1-C2-C3-C4 110°; C11-C12-C13-N14 102°; C12-C13-N14-H39 173°; C13-N15-O16-H41 -180°; C11-C12-C17-O18 53°; hydrogen bond O18-H···N15 1.86 Å | 0.00
2: C1-C2-C3-C4 -121°; C11-C12-C13-N14 180°; C12-C13-N14-H39 -168°; C13-N15-O16-H41 -179°; C11-C12-C17-O18 -68° | 0.22
3: C1-C2-C3-C4 -105°; C11-C12-C13-N14 -15°; C12-C13-N14-H39 -19°; C13-N15-O16-H41 175°; C11-C12-C17-O18 -177°; hydrogen bond O18-H···N15 1.99 Å | 0.46
4: C1-C2-C3-C4 -102°; C11-C12-C13-N14 -25°; C12-C13-N14-H39 -162°; C13-N15-O16-H41 175°; C11-C12-C17-O18 -179°; hydrogen bond O18-H···N15 2.01 Å | 1.49
5: C1-C2-C3-C4 15°; C11-C12-C13-N14 178°; C12-C13-N14-H39 -170°; C13-N15-O16-H41 -177°; C11-C12-C17-O18 -180° | 1.97

### C=C[C@@H]1COC[C@@H](C#N)[C@H]1Cc1ccsn1

1: C1-C2-C3-C4 -113°; C7-C10-C11-C12 -55°; C10-C11-C12-C13 120°; C2 on C3 equatorial; C8 on C7 axial; C11 on C10 equatorial | 0.00
2: C1-C2-C3-C4 101°; C7-C10-C11-C12 -58°; C10-C11-C12-C13 119°; C2 on C3 equatorial; C8 on C7 axial; C11 on C10 equatorial | 1.10
3: C1-C2-C3-C4 -116°; C7-C10-C11-C12 -68°; C10-C11-C12-C13 -101°; C2 on C3 equatorial; C8 on C7 axial; C11 on C10 equatorial | 1.69
4: C1-C2-C3-C4 10°; C7-C10-C11-C12 -52°; C10-C11-C12-C13 114°; C2 on C3 equatorial; C8 on C7 axial; C11 on C10 equatorial | 1.75
5: C1-C2-C3-C4 98°; C7-C10-C11-C12 -73°; C10-C11-C12-C13 -103°; C2 on C3 equatorial; C8 on C7 axial; C11 on C10 equatorial | 2.83

### C=C[C@@H]1COC[C@H](C#N)[C@H]1Cc1ccsn1

1: C1-C2-C3-C4 -125°; C7-C10-C11-C12 53°; C10-C11-C12-C13 -98°; C2 on C3 equatorial; C8 on C7 equatorial; C11 on C10 equatorial | 0.00
2: C1-C2-C3-C4 -110°; C7-C10-C11-C12 -164°; C10-C11-C12-C13 -141°; C2 on C3 equatorial; C8 on C7 equatorial; C11 on C10 equatorial | 1.78
3: C1-C2-C3-C4 99°; C7-C10-C11-C12 72°; C10-C11-C12-C13 101°; C2 on C3 equatorial; C8 on C7 equatorial; C11 on C10 equatorial | 1.93
4: C1-C2-C3-C4 -110°; C7-C10-C11-C12 -74°; C10-C11-C12-C13 131°; C2 on C3 equatorial; C8 on C7 equatorial; C11 on C10 equatorial | 2.07
5: C1-C2-C3-C4 -111°; C7-C10-C11-C12 -135°; C10-C11-C12-C13 65°; C2 on C3 equatorial; C8 on C7 equatorial; C11 on C10 equatorial | 3.28

### C=C[C@@H]1COC[C@@H]([C@@H](O)[C@@H]2CCC[C@H](OCC)S2)C1

1: C1-C2-C3-C4 9°; C6-C7-C8-O9 61°; C7-C8-O9-H30 -164°; C7-C8-C10-C11 176°; C13-C14-O15-C16 162°; C2 on C3 axial; C8 on C7 equatorial; C8 on C10 equatorial; O15 on C14 equatorial | 0.00
2: C1-C2-C3-C4 6°; C6-C7-C8-O9 56°; C7-C8-O9-H30 61°; C7-C8-C10-C11 173°; C13-C14-O15-C16 97°; C2 on C3 axial; C8 on C7 equatorial; C8 on C10 equatorial; O15 on C14 equatorial | 1.66
3: C1-C2-C3-C4 -132°; C6-C7-C8-O9 71°; C7-C8-O9-H30 82°; C7-C8-C10-C11 49°; C13-C14-O15-C16 167° | 2.32
4: C1-C2-C3-C4 141°; C6-C7-C8-O9 88°; C7-C8-O9-H30 178°; C7-C8-C10-C11 -66°; C13-C14-O15-C16 141°; C2 on C3 axial; C8 on C7 equatorial; C8 on C10 equatorial; O15 on C14 equatorial | 2.54
5: C1-C2-C3-C4 134°; C6-C7-C8-O9 60°; C7-C8-O9-H30 -164°; C7-C8-C10-C11 177°; C13-C14-O15-C16 -40°; C2 on C3 axial; C8 on C7 equatorial; C8 on C10 equatorial; O15 on C14 equatorial | 3.12